Proton affinities of CCc1cccc(CCC(=O)OC)c1, computed (isolated molecules, 298.15 K, ±2 kJ/mol):

ion formed: atom, proton affinity (kJ/mol)
- CCc1cccc(CCC(=[OH+])OC)c1: O, 872
- CCc1cccc(CCC(=O)[OH+]C)c1: O, 804